## Bond strengths (calculated, gas phase, 298.15 K, from a machine-learned potential, ±0.03 eV)

### COc1cccc(CCN(C)C)c1

bond,radicals formed,bond dissociation enthalpy (eV)
C-O,[CH3] + CN(C)CCc1cccc([O])c1,2.796
C-C,[CH2]c1cccc(OC)c1 + [CH2]N(C)C,2.983
C-N,C[N]CCc1cccc(OC)c1 + [CH3],3.360
C-N,[CH2]Cc1cccc(OC)c1 + C[N]C,3.447
C-H,COc1cccc([CH]CN(C)C)c1 + [H],3.781
C-H,COc1cccc(C[CH]N(C)C)c1 + [H],3.978
C-H,[CH2]N(C)CCc1cccc(OC)c1 + [H],3.980
C-H,[CH2]Oc1cccc(CCN(C)C)c1 + [H],4.227
C-O,C[O] + CN(C)CCc1c[c]ccc1,4.406
C-C,COc1c[c]ccc1 + [CH2]CN(C)C,4.432
C-H,COc1[c]c(CCN(C)C)ccc1 + [H],4.856
C-H,COc1c[c]cc(CCN(C)C)c1 + [H],4.869
C-H,COc1[c]ccc(CCN(C)C)c1 + [H],4.891
C-H,COc1cc[c]c(CCN(C)C)c1 + [H],4.925

### COc1cccc(CCNC(C)=O)c1

bond,radicals formed,bond dissociation enthalpy (eV)
C-O,[CH3] + CC(=O)NCCc1cccc([O])c1,2.831
C-C,[CH2]c1cccc(OC)c1 + [CH2]NC(C)=O,3.153
C-C,COc1cccc(CCN[C]=O)c1 + [CH3],3.839
C-H,COc1cccc([CH]CNC(C)=O)c1 + [H],3.939
C-H,COc1cccc(C[CH]NC(C)=O)c1 + [H],4.049
C-N,[CH2]Cc1cccc(OC)c1 + CC([NH])=O,4.232
C-H,[CH2]Oc1cccc(CCNC(C)=O)c1 + [H],4.238
C-N,COc1cccc(CC[NH])c1 + C[C]=O,4.247
C-H,[CH2]C(=O)NCCc1cccc(OC)c1 + [H],4.277
C-O,C[O] + CC(=O)NCCc1c[c]ccc1,4.422
C-C,COc1c[c]ccc1 + [CH2]CNC(C)=O,4.543
N-H,COc1cccc(CC[N]C(C)=O)c1 + [H],4.698
C-H,COc1c[c]cc(CCNC(C)=O)c1 + [H],4.878
C-H,COc1[c]c(CCNC(C)=O)ccc1 + [H],4.883
C-H,COc1[c]ccc(CCNC(C)=O)c1 + [H],4.901
C-H,COc1cc[c]c(CCNC(C)=O)c1 + [H],4.921

### COc1cccc(CCOC(C)=O)c1

bond,radicals formed,bond dissociation enthalpy (eV)
C-O,[CH3] + CC(=O)OCCc1cccc([O])c1,2.809
C-C,[CH2]c1cccc(OC)c1 + [CH2]OC(C)=O,3.364
C-H,COc1cccc([CH]COC(C)=O)c1 + [H],3.855
C-O,[CH2]Cc1cccc(OC)c1 + CC([O])=O,3.890
C-C,COc1cccc(CCO[C]=O)c1 + [CH3],4.079
C-H,[CH2]Oc1cccc(CCOC(C)=O)c1 + [H],4.225
C-H,[CH2]C(=O)OCCc1cccc(OC)c1 + [H],4.254
C-H,COc1cccc(C[CH]OC(C)=O)c1 + [H],4.265
C-O,COc1cccc(CC[O])c1 + C[C]=O,4.337
C-O,C[O] + CC(=O)OCCc1c[c]ccc1,4.408
C-C,COc1c[c]ccc1 + [CH2]COC(C)=O,4.502
C-H,COc1[c]c(CCOC(C)=O)ccc1 + [H],4.862
C-H,COc1c[c]cc(CCOC(C)=O)c1 + [H],4.870
C-H,COc1[c]ccc(CCOC(C)=O)c1 + [H],4.887
C-H,COc1cc[c]c(CCOC(C)=O)c1 + [H],4.913